# Calculated enthalpies of isomers (isolated molecules, 298.15 K, from a machine-learned potential, ±1 kJ/mol)

## C13H22F2

| isomer | enthalpy above the lowest of these (kJ/mol) |
| --- | --- |
| CC(C)[C@]1(C(F)F)C[C@H]2CCCCC[C@H]21 | 0.0 |
| CC(C)[C@]1(C(F)F)C[C@@H]2CCCCC[C@@H]21 | 0.3 |
| CC(C)[C@]1(C(F)F)C[C@@H]2CCCCC[C@H]21 | 4.3 |
| CC(C)[C@]1(C(F)F)C[C@H]2CCCCC[C@@H]21 | 7.5 |

## C14H16O2

| isomer | enthalpy above the lowest of these (kJ/mol) |
| --- | --- |
| C=C(C)[C@H](O)/C=C/C(=O)Cc1ccccc1 | 0.0 |
| C=C(C)[C@H](O)/C=C\C(=O)Cc1ccccc1 | 3.8 |

## C7H14O4

| isomer | enthalpy above the lowest of these (kJ/mol) |
| --- | --- |
| CO[C@](O)(CCO)C[C@H]1CO1 | 0.0 |
| CO[C@](O)(CCO)C[C@@H]1CO1 | 3.5 |